## Bonds broken and formed, computed (isolated molecules, 298.15 K, bond dissociation enthalpies in kJ/mol, ±2 kJ/mol)

CS(=O)(=O)CC(=O)Cl + hydrogen bromide, Br → CS(=O)(=O)CBr + O=CCl
Broken: C-C in CS(=O)(=O)CC(=O)Cl 350.9, Br-H in hydrogen bromide, Br 364.7
Formed: C-Br in CS(=O)(=O)CBr 288.4, C-H in O=CCl 381.5
ΔH = 715.6 - 669.9 = 45.7 kJ/mol